# Reaction thermochemistry (calculated, gas phase, 298.15 K, from a machine-learned potential, ±0.6 kcal/mol)

reaction: ΔH (kcal/mol)
- CS(=O)(=O)C1CCSO1 + chlorine, ClCl ⇌ CS(=O)(=O)C1OSCC1Cl + hydrogen chloride, Cl: -26.4
- CS(=O)(=O)C1CCSO1 + chlorine, ClCl ⇌ CS(=O)(=O)C1CC(Cl)SO1 + hydrogen chloride, Cl: -27.1
- CS(=O)(=O)C1CNCN1 + chlorine, ClCl ⇌ CS(=O)(=O)C1(Cl)CNCN1 + hydrogen chloride, Cl: -29.0
- CS(=O)(=O)C1CNCN1 + chlorine, ClCl ⇌ O=S(=O)(CCl)C1CNCN1 + hydrogen chloride, Cl: -22.8
- CS(=O)(=O)C1CNCO1 + chlorine, ClCl ⇌ CS(=O)(=O)C1OCNC1Cl + hydrogen chloride, Cl: -29.0
- CS(=O)(=O)C1CNCO1 + chlorine, ClCl ⇌ CS(=O)(=O)C1(Cl)CNCO1 + hydrogen chloride, Cl: -29.5
- CS(=O)(=O)C1CNCS1 + chlorine, ClCl ⇌ CS(=O)(=O)C1CNC(Cl)S1 + hydrogen chloride, Cl: -30.3
- CS(=O)(=O)C1CNCS1 + chlorine, ClCl ⇌ CS(=O)(=O)C1SCNC1Cl + hydrogen chloride, Cl: -30.5
- CS(=O)(=O)C1CNCS1 + hydrogen peroxide, OO ⇌ CS(=O)(=O)C1CNCS1=O + water, O: -50.0
- CS(=O)(=O)C1NCCS1 + chlorine, ClCl ⇌ CS(=O)(=O)C1(Cl)NCCS1 + hydrogen chloride, Cl: -27.9
- CS(=O)(=O)C1NCCS1 + chlorine, ClCl ⇌ CS(=O)(=O)C1NCC(Cl)S1 + hydrogen chloride, Cl: -27.9
- CS(=O)(=O)C1NCCS1 + hydrogen peroxide, OO ⇌ CS(=O)(=O)C1NCCS1=O + water, O: -49.5
- CS(=O)(=O)c1cnns1 + chlorine, ClCl ⇌ CS(=O)(=O)c1snnc1Cl + hydrogen chloride, Cl: -25.0
- CS(=O)(=O)c1cnns1 + nitric acid, O[N+](=O)[O-] ⇌ CS(=O)(=O)c1snnc1[N+](=O)[O-] + water, O: -18.7
- CS(=O)(=O)c1cnns1 + chlorine, ClCl ⇌ O=S(=O)(CCl)c1cnns1 + hydrogen chloride, Cl: -22.4